Computed isomers (isolated molecules, 298.15 K)

C10H20O3S (±0.2 kcal/mol)

isomer,relative enthalpy (kcal/mol)
COCCO[C@]1(OC)CC[C@@H](S)CC1,1.5
COCCO[C@]1(OC)CC[C@H](S)CC1,0.0

C10H18N2O (±0.6 kcal/mol)

isomer,relative enthalpy (kcal/mol)
O/N=C/[C@@H]1CCC[C@@H]2CCNC[C@H]21,44.5
C#CC[C@@H](N)C(=O)NCC(C)(C)C,34.6
C1CC[C@@H]2[C@@H]3CCN[C@@H]3O[C@@H]2NC1,23.0
C1C[C@@H]2CNCC[C@@]23NCO[C@H]3C1,22.7
CN[C@@H]1CCCC[C@@H]2[C@@H](C(N)=O)[C@@H]21,21.1
CCN1C[C@H]2C[C@H](C(N)=O)C[C@H]2C1,2.3
CC(=O)N[C@@H]1CC[C@H]2CCN[C@H]2C1,0.1
CC(=O)N[C@@H]1CCN[C@@H]2CCC[C@@H]21,0.0